Bond dissociation enthalpy by substituent (computed, gas phase, 298.15 K, from a machine-learned potential, ±0.5 kcal/mol)

substituent	molecule	product	bond dissociation enthalpy (kcal/mol)
2-hydroxyethyl	C=COC(C=C)CCO	C=[C]OC(C=C)CCO + [H]	108.9
methyl	C=COC(C)C=C	C=[C]OC(C)C=C + [H]	108.8
mercapto	C=COC(S)C=C	C=[C]OC(S)C=C + [H]	109.6
hydroxymethyl	C=COC(C=C)CO	C=[C]OC(C=C)CO + [H]	109.4
cyanomethyl	C=COC(C=C)CC#N	C=[C]OC(C=C)CC#N + [H]	109.2

substituent	molecule	product	bond dissociation enthalpy (kcal/mol)
mercapto	CS(=O)(=O)c1cncc(S)c1	CS(=O)(=O)c1cn[c]c(S)c1 + [H]	107.5
H	CS(=O)(=O)c1cccnc1	CS(=O)(=O)c1cc[c]nc1 + [H]	107.9
methoxy	COc1cncc(S(C)(=O)=O)c1	COc1[c]ncc(S(C)(=O)=O)c1 + [H]	106.6
nitro	CS(=O)(=O)c1cncc([N+](=O)[O-])c1	CS(=O)(=O)c1cn[c]c([N+](=O)[O-])c1 + [H]	109.9
methyl	Cc1cncc(S(C)(=O)=O)c1	Cc1[c]ncc(S(C)(=O)=O)c1 + [H]	107.3